## Computed enthalpies of homolysis of CC(C)(C)CC(N)C#N (isolated molecules, 298.15 K, ±2 kJ/mol)

bond,radicals formed,enthalpy of homolysis (kJ/mol)
C-C,[CH2]C(C)(C)C + N#C[CH]N,305
C-N,CC(C)(C)C[CH]C#N + [NH2],316
C-H,CC(C)(C)C[C](N)C#N + [H],338
C-C,[CH3] + C[C](C)CC(N)C#N,358
C-C,C[C](C)C + [CH2]C(N)C#N,363
C-H,CC(C)(C)[CH]C(N)C#N + [H],417
C-H,[CH2]C(C)(C)CC(N)C#N + [H],425
N-H,CC(C)(C)CC([NH])C#N + [H],429
C-C,CC(C)(C)C[CH]N + [C]#N,465